One bond to hydrogen stretched or pressed, calculated positions (pm) and forces (nN, ±0.014). Atoms in the order of the SMILES, hydrogens last

| molecule | bond | relaxed length (pm) | length (pm) | force on H, away from its neighbour (nN) | energy above the relaxed shape (zJ) |
| --- | --- | --- | --- | --- | --- |
| FC(F)(F)c1ncccc1Cl | C7–H12 | 108.1 | 118.9 | -4.463 | 27 |
| N#Cc1cccnc1-c1ccco1 | C11–H18 | 107.6 | 129.1 | -7.020 | 92 |

**FC(F)(F)c1ncccc1Cl**

14
positions, forces
F -287.6 22.9 85.3 0.031 -0.027 -0.021
C -209.8 -60.1 17.9 -0.047 -0.047 0.057
F -261.4 -73.7 -104.7 -0.001 0.002 -0.013
F -216.4 -179.7 77.7 0.008 0.052 -0.018
C -66.5 -10.3 11.3 0.018 0.001 -0.011
N -42.7 105.4 72.0 0.218 0.209 0.046
C 81.2 154.3 68.6 0.334 3.563 1.975
C 186.3 89.9 4.8 0.120 0.190 0.080
C 161.8 -30.9 -58.2 -0.076 -0.042 -0.020
C 32.9 -82.4 -55.2 -0.015 0.004 -0.001
Cl 1.2 -232.4 -133.6 0.006 -0.005 -0.002
H 97.7 258.2 124.1 -0.601 -3.900 -2.086
H 285.1 133.4 4.5 0.000 -0.007 0.001
H 239.7 -85.3 -109.5 0.005 0.009 0.012

**N#Cc1cccnc1-c1ccco1**

19
positions, forces
N 94.7 -41.7 324.1 0.004 0.008 -0.038
C 98.9 -5.4 214.2 -0.010 -0.015 0.046
C 114.9 45.6 81.2 -0.001 -0.014 0.018
C 227.9 123.8 55.9 -0.002 0.023 -0.012
C 247.5 175.6 -70.6 -0.023 -0.024 -0.045
C 152.4 146.7 -168.2 0.023 0.029 0.033
N 44.5 72.7 -146.5 -0.032 -0.039 0.021
C 24.4 22.0 -23.8 0.044 0.049 -0.033
C -96.7 -57.1 -11.0 -0.113 -0.056 -0.002
C -193.2 -88.0 -102.4 -0.109 -0.022 -0.182
C -288.5 -168.2 -33.3 -5.431 -2.569 -2.474
C -243.0 -179.8 94.0 -0.261 -0.213 0.139
O -126.3 -112.7 109.5 0.001 0.015 -0.054
H 297.9 142.6 135.9 0.013 0.000 0.013
H 333.5 236.5 -93.8 0.009 0.003 0.006
H 163.7 185.2 -268.7 0.003 -0.002 -0.012
H -193.9 -56.6 -205.0 0.002 0.009 -0.014
H -396.8 -220.1 -80.6 5.883 2.810 2.603
H -279.9 -229.8 181.6 0.001 0.008 -0.016